Conformers of CONc1[nH]nc([Si](C)(C)C)c1/N=N/[C@@H]1C[C@H](S)CS1, computed (isolated molecules, atoms numbered as in the SMILES, hydrogens last, ±0.4 kJ/mol):

conformer	shape	ΔE (kJ/mol)
1	C1-O2-N3-C4 138°; O2-N3-C4-N5 -27°; N6-C7-Si8-C9 -2°; C7-C12-N13-N14 180°; N13-N14-C15-C16 -142°; hydrogen bond N3-H···N14 2.26 Å	0.00
2	C1-O2-N3-C4 137°; O2-N3-C4-N5 -29°; N6-C7-Si8-C9 121°; C7-C12-N13-N14 -180°; N13-N14-C15-C16 -129°; hydrogen bond N3-H···N14 2.26 Å	0.32
3	C1-O2-N3-C4 137°; O2-N3-C4-N5 -28°; N6-C7-Si8-C9 120°; C7-C12-N13-N14 180°; N13-N14-C15-C16 -130°; hydrogen bond N3-H···N14 2.26 Å	2.55
4	C1-O2-N3-C4 -136°; O2-N3-C4-N5 28°; N6-C7-Si8-C9 -1°; C7-C12-N13-N14 -175°; N13-N14-C15-C16 -123°; hydrogen bond N3-H···N14 2.27 Å	3.01